Proton affinities, calculated (gas phase, 298.15 K, ±0.03 eV)

CCc1cc2ccc(C#N)cc2o1:

ion formed	atom	proton affinity (eV)
CCc1cc2ccc(C#[NH+])cc2o1	N	8.707

CCc1cc2ccc(C(=O)O)cc2o1:

ion formed	atom	proton affinity (eV)
CCc1cc2ccc(C(O)=[OH+])cc2o1	O	8.886

CCc1cc2ccc(C(=O)OC)cc2o1:

ion formed	atom	proton affinity (eV)
CCc1cc2ccc(C(=[OH+])OC)cc2o1	O	9.065

CCc1cc2ccc(C(N)=O)cc2o1:

ion formed	atom	proton affinity (eV)
CCc1cc2ccc(C(N)=[OH+])cc2o1	O	9.489

CCc1cc2ccc(N(C)C)cc2o1:

ion formed	atom	proton affinity (eV)
CCc1cc2ccc([NH+](C)C)cc2o1	N	9.953